Bond lengths and angles (calculated, gas phase, atoms numbered as in the SMILES, hydrogens last):

**CS[C@@H]1CCC[C@H]2NCCC[C@@H]21**

bond: length (Å)
- C1-S2: 1.800
- S2-C3: 1.825
- C3-C4: 1.529
- C4-C5: 1.524
- C5-C6: 1.524
- C6-C7: 1.521
- C7-N8: 1.461
- N8-C9: 1.459
- C9-C10: 1.525
- C10-C11: 1.524
- C11-C12: 1.525
- C12-C3: 1.533
- C12-C7: 1.535

angle: value (degrees)
- C1-S2-C3: 99.1
- S2-C3-C4: 112.2
- S2-C3-C12: 110.8
- C4-C3-C12: 110.0
- C3-C4-C5: 111.9
- C4-C5-C6: 111.4
- C5-C6-C7: 112.0
- C6-C7-N8: 109.3
- C6-C7-C12: 110.7
- N8-C7-C12: 112.9
- C7-N8-C9: 112.8
- N8-C9-C10: 113.6
- C9-C10-C11: 109.8
- C10-C11-C12: 110.4

**CS[C@@H]1CCC[C@H]2NCCC[C@H]21**

bond: length (Å)
- C1-S2: 1.800
- S2-C3: 1.823
- C3-C4: 1.529
- C4-C5: 1.525
- C5-C6: 1.525
- C6-C7: 1.532
- C7-N8: 1.463
- N8-C9: 1.459
- C9-C10: 1.519
- C10-C11: 1.525
- C11-C12: 1.531
- C12-C3: 1.533
- C12-C7: 1.533

angle: value (degrees)
- C1-S2-C3: 99.6
- S2-C3-C4: 108.2
- S2-C3-C12: 112.6
- C4-C3-C12: 112.3
- C3-C4-C5: 111.9
- C4-C5-C6: 110.2
- C5-C6-C7: 110.8
- C6-C7-N8: 114.9
- C6-C7-C12: 112.0
- N8-C7-C12: 108.5
- C7-N8-C9: 114.2
- N8-C9-C10: 109.1
- C9-C10-C11: 110.2
- C10-C11-C12: 110.5